# Tautomeric equilibria (calculated, gas phase, 298.15 K, from a machine-learned potential, ±4 kJ/mol)

tautomer A	tautomer B	ΔH (A to B) (kJ/mol)	ΔG (A to B) (kJ/mol)
CNC1c2cc(C(C)C)c(NN)c(S(C)(=O)=O)c2CC1C=O	CNC1C(=CO)Cc2c1cc(C(C)C)c(NN)c2S(C)(=O)=O	18.3	20.9
CNC=CC(C)(F)P(CCl)c1ccccc1	CN=CCC(C)(F)P(CCl)c1ccccc1	-10.0	-8.5
CNC=CCC(C)(CS(N)(=O)=O)c1ccc(N(C)C)cn1	CN=CCCC(C)(CS(N)(=O)=O)c1ccc(N(C)C)cn1	-2.1	-3.9
CNCC#Cc1nc(NC(=O)c2nnsn2)n(C(C)(C)CCl)n1	CNCC#Cc1nc(=NC(=O)c2nnsn2)n(C(C)(C)CCl)[nH]1	97.8	96.3
CNCC#Cc1nc(NC(=O)c2nnsn2)n(C(C)(C)CCl)n1	CNCC#Cc1nn(C(C)(C)CCl)c(=NC(=O)c2nnsn2)[nH]1	-10.0	-9.5
CNCC#Cc1nc(NC(=O)c2nnsn2)n(C(C)(C)CCl)n1	CNCC#Cc1nc(N=C(O)c2nnsn2)n(C(C)(C)CCl)n1	1.4	0.4